**Electron affinities of radicals, computed (gas phase, 298.15 K, machine-learned potential, ±0.5 kcal/mol)**

{"radical": "[O]NC1CCCCCC1", "anion": "[O-]NC1CCCCCC1", "electron_affinity_kcal_per_mol": 11.6}
{"radical": "O[N]C1CCCCCC1", "anion": "O[N-]C1CCCCCC1", "electron_affinity_kcal_per_mol": 9.8}
{"radical": "C=C[C](Cl)S(C)=O", "anion": "C=C[C-](Cl)S(C)=O", "electron_affinity_kcal_per_mol": 44.1}
{"radical": "[CH2]S(=O)C(Cl)C=C", "anion": "C=CC(Cl)S([CH2-])=O", "electron_affinity_kcal_per_mol": 49.4}
{"radical": "[CH2]C(=O)Oc1cncc(CC)c1", "anion": "[CH2-]C(=O)Oc1cncc(CC)c1", "electron_affinity_kcal_per_mol": 54.9}
{"radical": "[C]#CCCC(C)O[N+](=O)[O-]", "anion": "[C-]#CCCC(C)O[N+](=O)[O-]", "electron_affinity_kcal_per_mol": 75.1}
{"radical": "BrC1=N[N]C=C1", "anion": "Brc1cc[n-]n1", "electron_affinity_kcal_per_mol": 75.7}
{"radical": "C[N]S(=O)(=O)c1nnc(CO)nc1Cl", "anion": "C[N-]S(=O)(=O)c1nnc(CO)nc1Cl", "electron_affinity_kcal_per_mol": 86.8}
{"radical": "CNS(=O)(=O)c1nnc(C[O])nc1Cl", "anion": "CNS(=O)(=O)c1nnc(C[O-])nc1Cl", "electron_affinity_kcal_per_mol": 63.1}
{"radical": "COC(=O)c1cccc(C(=O)O[CH]C#N)c1", "anion": "COC(=O)c1cccc(C(=O)O[CH-]C#N)c1", "electron_affinity_kcal_per_mol": 45.6}